A distorted molecule: calculated positions (Å) and forces (eV/Å, ±0.009); atoms in the order of the SMILES, hydrogens last

# COC(=O)CC=C=CP(C)C

Energy above the relaxed shape: 0.37 eV

atom x y z Fx Fy Fz
C1 -2.01 1.33 3.02 -0.01 0.01 -0.01
O2 -0.72 1.66 2.48 0.01 0.01 0.00
C3 -0.02 0.60 2.05 -0.02 -0.01 0.01
O4 -0.41 -0.54 2.13 0.01 0.01 0.00
C5 1.28 1.03 1.42 -0.01 0.02 -0.01
C6 1.01 1.58 0.05 0.01 -0.01 0.00
C7 1.23 0.90 -1.05 0.00 0.02 0.02
C8 1.40 0.18 -2.13 0.01 0.00 -0.05
P9 0.10 -0.87 -2.86 0.07 0.06 0.05
C10 0.86 -2.51 -2.55 0.00 0.00 0.00
C11 -1.14 -0.85 -1.51 4.32 4.06 1.37
H12 -2.61 0.83 2.27 0.00 0.00 0.00
H13 -2.45 2.28 3.30 0.01 0.00 0.00
H14 -1.90 0.68 3.88 0.00 0.00 0.01
H15 1.75 1.78 2.05 -0.01 -0.01 0.00
H16 1.92 0.15 1.36 0.01 -0.01 0.00
H17 0.57 2.57 -0.01 0.00 0.00 -0.01
H18 2.34 0.24 -2.67 -0.01 0.00 0.01
H19 1.77 -2.61 -3.14 -0.01 0.00 0.00
H20 0.17 -3.29 -2.86 0.00 -0.01 0.00
H21 1.11 -2.65 -1.49 0.00 0.00 0.00
H22 -1.83 -1.48 -1.72 -4.56 -4.23 -1.44
H23 -1.60 0.14 -1.45 0.09 0.05 0.02
H24 -0.71 -1.09 -0.54 0.08 0.07 0.02